Calculated conformers (isolated molecules, atoms numbered as in the SMILES, hydrogens last, machine-learned potential, ±0.004 eV)

C=C(CN)CO/C=C\[S@](C)=O:

conformer: shape | ΔE (eV)
- 1: C1-C2-C3-N4 18°; C2-C3-N4-H16 80°; C1-C2-C5-O6 -111°; C2-C5-O6-C7 69°; C5-O6-C7-C8 -135°; hydrogen bond N4-H···O11 2.28 Å | 0.000
- 2: C1-C2-C3-N4 -8°; C2-C3-N4-H16 -73°; C1-C2-C5-O6 -128°; C2-C5-O6-C7 66°; C5-O6-C7-C8 -159° | 0.046
- 3: C1-C2-C3-N4 113°; C2-C3-N4-H16 171°; C1-C2-C5-O6 -7°; C2-C5-O6-C7 -79°; C5-O6-C7-C8 -179° | 0.060
- 4: C1-C2-C3-N4 -124°; C2-C3-N4-H16 69°; C1-C2-C5-O6 -7°; C2-C5-O6-C7 178°; C5-O6-C7-C8 -174° | 0.079
- 5: C1-C2-C3-N4 6°; C2-C3-N4-H16 -172°; C1-C2-C5-O6 124°; C2-C5-O6-C7 176°; C5-O6-C7-C8 -172° | 0.095

C=C(CN)CO/C=C/[N+](=O)[O-]:

- 1: C1-C2-C3-N4 120°; C2-C3-N4-H16 -73°; C1-C2-C5-O6 120°; C2-C5-O6-C7 177°; C5-O6-C7-C8 0° | 0.000
- 2: C1-C2-C3-N4 117°; C2-C3-N4-H16 -71°; C1-C2-C5-O6 111°; C2-C5-O6-C7 98°; C5-O6-C7-C8 -6° | 0.010
- 3: C1-C2-C3-N4 124°; C2-C3-N4-H16 -70°; C1-C2-C5-O6 4°; C2-C5-O6-C7 -180°; C5-O6-C7-C8 0° | 0.013
- 4: C1-C2-C3-N4 0°; C2-C3-N4-H16 57°; C1-C2-C5-O6 120°; C2-C5-O6-C7 179°; C5-O6-C7-C8 0° | 0.042
- 5: C1-C2-C3-N4 -7°; C2-C3-N4-H16 -72°; C1-C2-C5-O6 -136°; C2-C5-O6-C7 74°; C5-O6-C7-C8 -1° | 0.045

C=C(CN)CO/C=C/c1ccc(C#N)cc1:

- 1: C1-C2-C3-N4 -120°; C2-C3-N4-H21 73°; C1-C2-C5-O6 -123°; C2-C5-O6-C7 -177°; C5-O6-C7-C8 -2° | 0.000
- 2: C1-C2-C3-N4 -122°; C2-C3-N4-H21 -176°; C1-C2-C5-O6 -123°; C2-C5-O6-C7 -92°; C5-O6-C7-C8 178° | 0.010
- 3: C1-C2-C3-N4 1°; C2-C3-N4-H21 -58°; C1-C2-C5-O6 -123°; C2-C5-O6-C7 180°; C5-O6-C7-C8 1° | 0.024
- 4: C1-C2-C3-N4 6°; C2-C3-N4-H21 -171°; C1-C2-C5-O6 142°; C2-C5-O6-C7 -74°; C5-O6-C7-C8 3° | 0.027
- 5: C1-C2-C3-N4 100°; C2-C3-N4-H21 56°; C1-C2-C5-O6 -129°; C2-C5-O6-C7 -180°; C5-O6-C7-C8 0° | 0.043

C=C(CN)CO/C=C\c1ccc(N)cc1:

- 1: C1-C2-C3-N4 -124°; C2-C3-N4-H20 -166°; C1-C2-C5-O6 -133°; C2-C5-O6-C7 67°; C5-O6-C7-C8 -147° | 0.000
- 2: C1-C2-C3-N4 -104°; C2-C3-N4-H20 53°; C1-C2-C5-O6 125°; C2-C5-O6-C7 -71°; C5-O6-C7-C8 160° | 0.011
- 3: C1-C2-C3-N4 -119°; C2-C3-N4-H20 -168°; C1-C2-C5-O6 -120°; C2-C5-O6-C7 -159°; C5-O6-C7-C8 -171° | 0.041
- 4: C1-C2-C3-N4 123°; C2-C3-N4-H20 -68°; C1-C2-C5-O6 8°; C2-C5-O6-C7 -169°; C5-O6-C7-C8 -174° | 0.051
- 5: C1-C2-C3-N4 -99°; C2-C3-N4-H20 56°; C1-C2-C5-O6 128°; C2-C5-O6-C7 168°; C5-O6-C7-C8 -178° | 0.064